**Reaction enthalpies from bond strengths (computed, gas phase, 298.15 K, bond dissociation enthalpies in kJ/mol, machine-learned potential, ±2 kJ/mol)**

CC(=O)C1CCCC(Cl)O1 + F (hydrogen fluoride) -> CF (fluoromethane) + O=CC1CCCC(Cl)O1: ΔH 91.1 kJ/mol
  broken: C-C in CC(=O)C1CCCC(Cl)O1 360.8, F-H in F (hydrogen fluoride) 570.3
  formed: C-F in CF (fluoromethane) 461.5, C-H in O=CC1CCCC(Cl)O1 378.5